**Effects of one substituent (computed, isolated molecules, 298.15 K, ±2 kJ/mol)**

Bond dissociation enthalpy:

substituent: molecule; product; bond dissociation enthalpy (kJ/mol)
- propynyl: CC#CC(O)(O)CSC; CC#C[C](O)CSC + [OH]; 368.5
- carbamoyl: CSCC(O)(O)C(N)=O; CSC[C](O)C(N)=O + [OH]; 368.9
- trimethylsilyl: CSCC(O)(O)[Si](C)(C)C; CSC[C](O)[Si](C)(C)C + [OH]; 378.9
- acetamido: CSCC(O)(O)NC(C)=O; CSC[C](O)NC(C)=O + [OH]; 405.6
- methylthio: CSCC(O)(O)SC; CSC[C](O)SC + [OH]; 408.3
- tert-butyl: CSCC(O)(O)C(C)(C)C; CSC[C](O)C(C)(C)C + [OH]; 410.8
- H: CSCC(O)O; CSC[CH]O + [OH]; 412.8
- acetoxy: CSCC(O)(O)OC(C)=O; CSC[C](O)OC(C)=O + [OH]; 433.3

- bromo: COCC#CCBr; CO[CH]C#CCBr + [H]; 345.0
- benzyl: COCC#CCCc1ccccc1; CO[CH]C#CCCc1ccccc1 + [H]; 350.9
- phenyl: COCC#CCc1ccccc1; CO[CH]C#CCc1ccccc1 + [H]; 351.0
- carboxy: COCC#CCC(=O)O; CO[CH]C#CCC(=O)O + [H]; 351.2
- trifluoromethyl: COCC#CCC(F)(F)F; CO[CH]C#CCC(F)(F)F + [H]; 351.4
- H: CC#CCOC; CC#C[CH]OC + [H]; 351.8
- cyclopropyl: COCC#CCC1CC1; CO[CH]C#CCC1CC1 + [H]; 352.9
- carbamoyl: COCC#CCC(N)=O; CO[CH]C#CCC(N)=O + [H]; 356.9

Proton affinity:

substituent: molecule; product; proton affinity (kJ/mol)
- fluoromethyl: O=C(NCF)NCF; [OH+]=C(NCF)NCF; 858.2
- 4-(trifluoromethyl)phenyl: O=C(NCF)Nc1ccc(C(F)(F)F)cc1; [OH+]=C(NCF)Nc1ccc(C(F)(F)F)cc1; 869.0
- hydroxymethyl: O=C(NCO)NCF; OCNC(=[OH+])NCF; 875.7
- ethyl: CCNC(=O)NCF; CCNC(=[OH+])NCF; 885.9
- carboxymethyl: O=C(O)CNC(=O)NCF; O=C(O)CNC(=[OH+])NCF; 888.8
- propargyl: C#CCNC(=O)NCF; C#CCNC(=[OH+])NCF; 889.9
- allyl: C=CCNC(=O)NCF; C=CCNC(=[OH+])NCF; 901.6
- benzyl: O=C(NCF)NCc1ccccc1; [OH+]=C(NCF)NCc1ccccc1; 910.7